# Proton affinities (calculated, gas phase, 298.15 K, from a machine-learned potential, ±2 kJ/mol)

## Nc1nncnc1O

ion formed,atom,proton affinity (kJ/mol)
Nc1n[nH+]cnc1O,N,930.5
Nc1[nH+]ncnc1O,N,911.1
Nc1nnc[nH+]c1O,N,834.4
[NH3+]c1nncnc1O,N,815.4

## Nc1nnn(B(O)O)n1

ion formed,atom,proton affinity (kJ/mol)
Nc1nn(B(O)O)n[nH+]1,N,875.9
Nc1nnn(B(O)O)[nH+]1,N,859.9
Nc1n[nH+]n(B(O)O)n1,N,842.8
[NH3+]c1nnn(B(O)O)n1,N,814.6
Nc1nnn(B(O)[OH2+])n1,O,740.5

## Nc1nnn(CC(O)C(=O)O)c1C(=O)O

ion formed,atom,proton affinity (kJ/mol)
Nc1[nH+]nn(CC(O)C(=O)O)c1C(=O)O,N,924.0
Nc1n[nH+]n(CC(O)C(=O)O)c1C(=O)O,N,895.0
Nc1nnn(CC(O)C(=O)O)c1C(O)=[OH+],O,878.3
[NH3+]c1nnn(CC(O)C(=O)O)c1C(=O)O,N,872.4

## Nc1nnncc1C=Nc1ncnc(COC2CCOCC2)n1

ion formed,atom,proton affinity (kJ/mol)
Nc1nn[nH+]cc1C=Nc1ncnc(COC2CCOCC2)n1,N,943.6
Nc1n[nH+]ncc1C=Nc1ncnc(COC2CCOCC2)n1,N,933.3
Nc1nnncc1C=Nc1ncnc(COC2CCOCC2)[nH+]1,N,929.9
Nc1nnncc1C=Nc1nc[nH+]c(COC2CCOCC2)n1,N,924.6
Nc1[nH+]nncc1C=Nc1ncnc(COC2CCOCC2)n1,N,917.0
Nc1nnncc1C=Nc1nc(COC2CCOCC2)nc[nH+]1,N,883.2
Nc1nnncc1C=[NH+]c1ncnc(COC2CCOCC2)n1,N,881.0
Nc1nnncc1C=Nc1ncnc(C[OH+]C2CCOCC2)n1,O,867.2
Nc1nnncc1C=Nc1ncnc(COC2CC[OH+]CC2)n1,O,843.4

## Nc1nnoc1Sc1nnn[nH]1

ion formed,atom,proton affinity (kJ/mol)
Nc1nnoc1Sc1[nH]nn[nH+]1,N,863.1
Nc1nnoc1Sc1n[nH+]n[nH]1,N,862.1
[NH3+]c1nnoc1Sc1nnn[nH]1,N,857.6
Nc1[nH+]noc1Sc1nnn[nH]1,N,825.0
Nc1n[nH+]oc1Sc1nnn[nH]1,N,799.3
Nc1nnoc1Sc1nn[nH+][nH]1,N,794.2
Nc1nnoc1[SH+]c1nnn[nH]1,S,693.0

## Nc1noc(S(=O)(=O)CC(F)F)n1

ion formed,atom,proton affinity (kJ/mol)
Nc1nc(S(=O)(=O)CC(F)F)o[nH+]1,N,829.6
Nc1noc(S(=O)(=O)CC(F)F)[nH+]1,N,825.5
[NH3+]c1noc(S(=O)(=O)CC(F)F)n1,N,775.5
Nc1noc(S(=O)(=[OH+])CC(F)F)n1,O,754.4

## Nc1nsnc1O

ion formed,atom,proton affinity (kJ/mol)
Nc1[nH+]snc1O,N,872.7
Nc1ns[nH+]c1O,N,838.8
[NH3+]c1nsnc1O,N,824.3

## Nc1oc(Cl)nc1OC(N)Cl

ion formed,atom,proton affinity (kJ/mol)
Nc1oc(Cl)[nH+]c1OC(N)Cl,N,894.3
Nc1oc(Cl)nc1OC([NH3+])Cl,N,887.3
NC(Cl)Oc1nc(Cl)oc1[NH3+],N,865.7

## Nc1onnc1C(=O)NCCCO

ion formed,atom,proton affinity (kJ/mol)
Nc1onnc1C(=[OH+])NCCCO,O,915.3
Nc1on[nH+]c1C(=O)NCCCO,N,860.7
Nc1o[nH+]nc1C(=O)NCCCO,N,842.8

## Nc1scc2c1C(C#CC(F)F)CNC(C(=O)O)C2

ion formed,atom,proton affinity (kJ/mol)
Nc1scc2c1C(C#CC(F)F)C[NH2+]C(C(=O)O)C2,N,956.7
[NH3+]c1scc2c1C(C#CC(F)F)CNC(C(=O)O)C2,N,898.9

## Nc1snnc1[N+](=O)[O-]

ion formed,atom,proton affinity (kJ/mol)
Nc1sn[nH+]c1[N+](=O)[O-],N,836.9
Nc1s[nH+]nc1[N+](=O)[O-],N,827.9
[NH3+]c1snnc1[N+](=O)[O-],N,755.7

## O=C(Br)n1ncnn1

ion formed,atom,proton affinity (kJ/mol)
O=C(Br)n1nc[nH+]n1,N,809.8
O=C(Br)n1ncn[nH+]1,N,768.3
O=C(Br)n1nnc[nH+]1,N,766.8
[OH+]=C(Br)n1ncnn1,O,730.4